Calculated tautomeric equilibria (isolated molecules, 298.15 K, ±2 kJ/mol)

{"tautomer_a": "O=[N+]([O-])c1ccc(C2=C(O)NC2F)cc1", "tautomer_b": "O=C1NC(F)C1c1ccc([N+](=O)[O-])cc1", "delta_h_a_to_b_kj_per_mol": -109, "delta_g_a_to_b_kj_per_mol": -109}
{"tautomer_a": "O=[N+]([O-])c1ccc(C2C(O)=NC2F)cc1", "tautomer_b": "O=C1NC(F)C1c1ccc([N+](=O)[O-])cc1", "delta_h_a_to_b_kj_per_mol": -70, "delta_g_a_to_b_kj_per_mol": -70}
{"tautomer_a": "OC1=NC(O)C1C(F)F", "tautomer_b": "O=C1NC(O)C1C(F)F", "delta_h_a_to_b_kj_per_mol": -69, "delta_g_a_to_b_kj_per_mol": -67}
{"tautomer_a": "OC1=C(C(F)F)C(O)N1", "tautomer_b": "O=C1NC(O)C1C(F)F", "delta_h_a_to_b_kj_per_mol": -120, "delta_g_a_to_b_kj_per_mol": -117}
{"tautomer_a": "OC1=NC(O)C1c1ccncc1", "tautomer_b": "O=C1NC(O)C1c1ccncc1", "delta_h_a_to_b_kj_per_mol": -70, "delta_g_a_to_b_kj_per_mol": -69}
{"tautomer_a": "O=C1NC(O)C1=C1C=CNC=C1", "tautomer_b": "O=C1NC(O)C1c1ccncc1", "delta_h_a_to_b_kj_per_mol": -58, "delta_g_a_to_b_kj_per_mol": -56}
{"tautomer_a": "OC1=NC(O)C1=C1C=CNC=C1", "tautomer_b": "O=C1NC(O)C1c1ccncc1", "delta_h_a_to_b_kj_per_mol": -133, "delta_g_a_to_b_kj_per_mol": -130}
{"tautomer_a": "OC1=C(c2ccncc2)C(O)N1", "tautomer_b": "O=C1NC(O)C1c1ccncc1", "delta_h_a_to_b_kj_per_mol": -105, "delta_g_a_to_b_kj_per_mol": -104}